Calculated positions (bohr), relaxed molecules. Atoms in no particular order

Positions:
C1 -2.459 6.182 0.963
H2 0.636 -6.174 -0.316
H3 -2.111 -3.452 2.114
C4 0.193 2.039 3.076
H5 -0.849 0.367 -1.709
C6 -2.224 1.503 1.772
S7 1.726 -3.246 -3.753
H8 -0.668 6.520 1.889
H9 5.403 -5.580 -2.429
H10 -3.444 7.790 0.186
C11 -1.222 -2.748 0.411
C12 0.321 -4.250 -0.924
N13 -1.917 -0.309 -0.268
H14 -3.482 0.644 3.167
H15 6.117 -3.101 -4.565
N16 2.125 2.413 4.027
C17 5.012 -3.622 -2.912
H18 5.497 -2.395 -1.339
C19 -3.435 3.874 0.777
H20 -5.219 3.549 -0.169

Bonds of each atom but hydrogen, with their lengths:
C1: H8 2.044, H10 2.040, C19 2.513
C4: C6 2.798, N16 2.186
C6: C4 2.798, N13 2.746, H14 2.066, C19 2.842
S7: C12 3.314, C17 3.413
C11: H3 2.046, C12 2.534, N13 2.625
C12: H2 2.042, S7 3.314, C11 2.534
N13: H5 1.917, C6 2.746, C11 2.625
N16: C4 2.186
C17: S7 3.413, H9 2.054, H15 2.055, H18 2.053
C19: C1 2.513, C6 2.842, H20 2.045

Double bonds: C1=C19, C11=C12
Triple bond: C4#N16

SMILES: C=C[C@H](C#N)N/C=C\SC

Atoms in the order of the SMILES: C1, C19, C6, C4, N16, N13, C11, C12, S7, C17


Positions:
H1 1.712 6.118 1.067
H2 0.560 2.542 -1.293
C3 -1.726 -4.505 -6.248
C4 1.622 4.553 4.845
H5 -0.456 -0.596 -3.455
C6 1.339 4.380 2.080
C7 0.675 2.312 0.737
H8 -0.931 -3.945 1.354
C9 0.111 -0.154 1.766
H10 -1.846 -6.142 -2.546
C11 -0.552 -2.193 0.366
C12 -1.475 -4.411 -3.566
C13 -0.805 -2.279 -2.349
O14 1.298 2.846 6.343
H15 0.230 -0.355 3.791
N16 -1.939 -4.608 -8.425
H17 2.183 6.438 5.531

Bonds of each atom but hydrogen, with their lengths:
C3: C12 2.695, N16 2.190
C4: C6 2.785, O14 2.294, H17 2.083
C6: H1 2.046, C4 2.785, C7 2.554
C7: H2 2.046, C6 2.554, C9 2.731
C9: C7 2.731, C11 2.561, H15 2.038
C11: H8 2.047, C9 2.561, C13 2.728
C12: C3 2.695, H10 2.043, C13 2.545
C13: H5 2.044, C11 2.728, C12 2.545
O14: C4 2.294
N16: C3 2.190

Double bonds: C4=O14, C6=C7, C9=C11, C12=C13
Triple bond: C3#N16

SMILES: N#C/C=C/C=C\C=C/C=O

Atoms in the order of the SMILES: N16, C3, C12, C13, C11, C9, C7, C6, C4, O14


Positions:
H1 2.811 4.223 2.376
H2 1.852 -1.419 2.841
H3 0.805 -3.872 -1.030
C4 0.894 -0.532 1.245
O5 -4.653 1.064 0.350
C6 -0.557 -2.530 -0.251
O7 2.098 2.521 -2.589
H8 -0.360 0.953 1.922
H9 -3.968 -2.643 2.635
H10 5.146 1.968 3.378
S11 3.348 0.935 -0.636
H12 5.876 4.212 0.972
H13 -0.863 -0.515 -3.794
S14 -2.435 -4.499 1.860
H15 -3.021 -3.018 -3.462
H16 -5.153 1.181 -3.404
C17 -2.100 -1.473 -2.445
C18 4.397 3.049 1.798
C19 -4.120 0.398 -1.770

Bonds of each atom but hydrogen, with their lengths:
C4: H2 2.062, C6 2.887, H8 2.058, S11 3.422
O5: C19 2.285
C6: H3 2.065, C4 2.887, S14 3.444, C17 2.883
O7: S11 2.809
S11: C4 3.422, O7 2.809, C18 3.390
S14: C6 3.444, H9 2.529
C17: C6 2.883, H13 2.066, H15 2.066, C19 2.835
C18: H1 2.056, H10 2.056, S11 3.390, H12 2.055
C19: O5 2.285, H16 2.086, C17 2.835

Double bonds: O5=C19, O7=S11

SMILES: C[S@](=O)C[C@@H](S)CC=O

Atoms in the order of the SMILES: C18, S11, O7, C4, C6, S14, C17, C19, O5


Positions:
C1 0.175 1.158 4.969
C2 2.237 -0.384 -1.637
H3 -2.961 -0.201 -1.459
H4 -0.424 -0.451 -4.630
C5 3.359 -1.200 -6.076
H6 1.063 1.528 6.773
C7 -4.081 1.773 7.030
H8 3.704 0.588 3.062
C9 1.527 -0.636 -4.052
C10 -3.532 0.722 2.420
H11 -5.330 0.189 7.441
H12 5.238 -1.624 -5.356
H13 -5.265 3.424 6.690
O14 0.506 -4.267 -7.794
C15 0.584 0.145 0.517
C16 2.523 -3.225 -7.918
Br17 3.889 1.776 -8.284
H18 3.899 -3.664 -9.417
C19 -2.055 0.195 0.329
H20 4.232 -0.570 -1.187
C21 1.668 0.626 2.872
C22 -2.445 1.216 4.779
H23 -5.570 0.745 2.232
H24 -2.939 2.136 8.701

Bonds of each atom but hydrogen, with their lengths:
C1: H6 2.044, C21 2.629, C22 2.628
C2: C9 2.530, C15 2.766, H20 2.054
C5: C9 2.788, H12 2.056, C16 2.862, Br17 3.743
C7: H11 2.059, H13 2.060, C22 2.838, H24 2.056
C9: C2 2.530, H4 2.043, C5 2.788
C10: C19 2.614, C22 2.644, H23 2.047
O14: C16 2.274
C15: C2 2.766, C19 2.646, C21 2.637
C16: C5 2.862, O14 2.274, H18 2.082
Br17: C5 3.743
C19: H3 2.043, C10 2.614, C15 2.646
C21: C1 2.629, H8 2.045, C15 2.637
C22: C1 2.628, C7 2.838, C10 2.644

Double bonds: C2=C9, O14=C16
Aromatic bonds: C1:C21, C1:C22, C10:C19, C10:C22, C15:C19, C15:C21

SMILES: Cc1ccc(/C=C/[C@H](Br)C=O)cc1

Atoms in the order of the SMILES: C7, C22, C1, C21, C15, C2, C9, C5, Br17, C16, O14, C19, C10